**Computed geometry of CCO[C@@H]1S[C@H](N(C)C2(C=O)CCOCC2)[C@@H]2SCC[C@@H]21, C15H25NO3S2 (gas phase, Å, at the energy minimum)**

46
CCO[C@@H]1S[C@H](N(C)C2(C=O)CCOCC2)[C@@H]2SCC[C@@H]21 C15H25NO3S2
N 0.907 -1.423 -0.134
H -1.705 5.874 -0.681
H -2.108 -2.648 -1.129
C -0.082 -1.539 -2.418
C -1.399 -3.190 0.815
O -0.999 -4.503 0.456
H -0.729 -2.791 1.584
H -3.057 4.805 -0.292
C -1.441 3.843 -1.321
C 0.884 2.198 1.030
O 0.890 -1.112 -2.996
H 1.721 2.898 1.040
C 0.323 -4.487 -0.039
C -2.308 5.044 -1.044
H -0.019 1.330 4.205
C 1.420 0.744 0.992
H -0.679 4.068 -2.075
H 1.595 1.884 3.733
S -0.771 0.798 -0.528
H -0.980 2.071 2.100
C -0.014 -2.160 -1.026
H 2.509 0.750 0.946
C 2.318 -1.814 -0.215
H -2.816 5.355 -1.955
H 0.740 2.571 -1.107
H -1.075 -1.545 -2.906
C 0.863 0.032 -0.254
H 1.436 -3.645 -1.704
S 0.900 -0.092 2.522
H 2.871 -1.271 0.548
C 0.042 2.389 2.296
H 0.023 3.436 2.598
C -1.408 -2.261 -0.384
H -0.242 -4.029 -2.034
H 1.463 0.350 -1.120
H -1.772 -1.289 -0.059
H -2.399 -3.281 1.233
C 0.648 1.491 3.361
O -0.800 3.474 -0.105
H 0.577 -5.517 -0.283
C 0.077 2.411 -0.248
H 2.435 -2.868 0.011
C 0.434 -3.614 -1.281
H -2.037 3.003 -1.687
H 2.761 -1.603 -1.194
H 1.001 -4.139 0.748

Rotational constants (GHz): 0.421, 0.190, 0.160